Enthalpies of isomers, calculated (gas phase, 298.15 K):

C10H19NO3 (±0.2 kcal/mol):

isomer	ΔH relative to the lowest isomer listed (kcal/mol)
CC(C)(C)[C@@H]1CCC[C@@H](O[N+](=O)[O-])C1	0.4
CC(C)(C)[C@@H]1CCC[C@H](O[N+](=O)[O-])C1	0.0

C14H25N5O3 (±0.3 kcal/mol):

isomer	ΔH relative to the lowest isomer listed (kcal/mol)
COc1nnoc1N(CN(C)C)[C@@H]1CCCC[C@@H]1NC(C)=O	1.1
COc1nnoc1N(CN(C)C)[C@@H]1CCCC[C@H]1NC(C)=O	0.0

C6H12BrNO3S (±0.2 kcal/mol):

isomer	ΔH relative to the lowest isomer listed (kcal/mol)
NS(=O)(=O)[C@@H]1CCCO[C@H](Br)C1	0.0
NS(=O)(=O)[C@@H]1CCCO[C@@H](Br)C1	2.4

C8H8S (±0.4 kcal/mol):

isomer	ΔH relative to the lowest isomer listed (kcal/mol)
C1=C(c2cccs2)CC1	21.2
C1=C[C@@H](c2cccs2)C1	26.7
C#C[C@H]1C=C[C@@H](S)C=C1	49.0
C#CCCC(=S)CC#C	80.0
c1ccc([C@@H]2CS2)cc1	0.0
S[C@@H]1C=CC2=CC=C[C@@H]21	23.2
CC#CCC(=S)C#CC	72.4
C=CC(=C)c1cccs1	14.2

C5H10FNS (±0.18 kcal/mol):

isomer	ΔH relative to the lowest isomer listed (kcal/mol)
CN(/C=C\CF)CS	4.1
CN(/C=C/CF)CS	0.0

C8H16N4O2S (±0.7 kcal/mol):

isomer	ΔH relative to the lowest isomer listed (kcal/mol)
CCOC[C@@](O)(S)[C@H](NC)c1nnc[nH]1	0.0
CO[C@@]12[C@@H](NN)S[C@@H]1N[C@@H](C(C)=O)[C@@H]2N	23.7